Calculated electron affinities of radicals (isolated molecules, 298.15 K, ±0.5 kcal/mol):

| radical | anion | electron affinity (kcal/mol) |
| --- | --- | --- |
| [O]N1CCC([N+](=O)[O-])C1 | O=[N+]([O-])C1CCN([O-])C1 | 27.4 |
| NCC([CH]C=O)CCO | NCC([CH-]C=O)CCO | 54.2 |
| NCC(CC=O)CC[O] | NCC(CC=O)CC[O-] | 55.3 |
| [CH2]S(=O)C(O)C=CC=O | [CH2-]S(=O)C(O)C=CC=O | 60.8 |